## Bonds broken and formed, computed (gas phase, 298.15 K, bond dissociation enthalpies in kJ/mol, machine-learned potential, ±3 kJ/mol)

Fc1nc2ccc(C3CC3)cc2[nH]1 + ClCl (chlorine) -> ClC1CC1 (chlorocyclopropane) + Fc1nc2ccc(Cl)cc2[nH]1; broken C-C in Fc1nc2ccc(C3CC3)cc2[nH]1 472, Cl-Cl in ClCl (chlorine) 242; formed C-Cl in ClC1CC1 (chlorocyclopropane) 384, C-Cl in Fc1nc2ccc(Cl)cc2[nH]1 405; ΔH 714 - 789 = -75 kJ/mol

Fc1nc2ccc(Cc3ccccc3)cc2[nH]1 + OO (hydrogen peroxide) -> Oc1ccccc1 (phenol) + OCc1ccc2nc(F)[nH]c2c1; broken C-C in Fc1nc2ccc(Cc3ccccc3)cc2[nH]1 378, O-O in OO (hydrogen peroxide) 210; formed C-O in Oc1ccccc1 (phenol) 466, C-O in OCc1ccc2nc(F)[nH]c2c1 341; ΔH 588 - 807 = -219 kJ/mol

N#Cc1ccc2nc(C(=O)O)[nH]c2c1 + CCl (chloromethane) -> Cc1nc2ccc(C#N)cc2[nH]1 + O=C(O)Cl; broken C-C in N#Cc1ccc2nc(C(=O)O)[nH]c2c1 462, C-Cl in CCl (chloromethane) 350; formed C-C in Cc1nc2ccc(C#N)cc2[nH]1 464, C-Cl in O=C(O)Cl 352; ΔH 812 - 816 = -4 kJ/mol

N#Cc1ccc2nc(CO)[nH]c2c1 + F (hydrogen fluoride) -> N#Cc1ccc2nc(F)[nH]c2c1 + CO (methanol); broken C-C in N#Cc1ccc2nc(CO)[nH]c2c1 447, F-H in F (hydrogen fluoride) 570; formed C-F in N#Cc1ccc2nc(F)[nH]c2c1 544, C-H in CO (methanol) 402; ΔH 1017 - 946 = 71 kJ/mol